## Calculated proton affinities of C[Si](C)(C)CNC(=O)C(N)[SiH3] (isolated molecules, 298.15 K, machine-learned potential, ±2 kJ/mol)

ion formed	atom	proton affinity (kJ/mol)
C[Si](C)(C)CNC(=[OH+])C(N)[SiH3]	O	947.5
C[Si](C)(C)CNC(=O)C([NH3+])[SiH3]	N	938.8